Reaction enthalpies from bond strengths, calculated (gas phase, 298.15 K, bond dissociation enthalpies in kcal/mol, from a machine-learned potential, ±0.6 kcal/mol):

CSC1CC(C(N)=O)CCC1=O + hydrogen chloride, Cl -> CSC1CC(C(N)=O)C(Cl)CC1=O + hydrogen, [H][H]: ΔH 13.3 kcal/mol
  broken: C-H in CSC1CC(C(N)=O)CCC1=O 99.6, Cl-H in hydrogen chloride, Cl 103.0
  formed: C-Cl in CSC1CC(C(N)=O)C(Cl)CC1=O 85.2, H-H in hydrogen, [H][H] 104.1